Calculated positions (Å) and forces (eV/Å, ±0.009), one bond to hydrogen stretched or pressed. Atoms in the order of the SMILES, hydrogens last

| molecule | bond | relaxed length (Å) | length (Å) | force on H, away from its neighbour (eV/Å) | energy above the relaxed shape (eV) |
| --- | --- | --- | --- | --- | --- |
| C#CC/C=C/C(=C)c1ccc(OC)cc1 | C3–H17 | 1.093 | 1.311 | -3.786 | 0.510 |
| CO/C=C/[C@H](O)C1CCC1 | C1–H12 | 1.091 | 1.419 | -4.342 | 0.966 |

C#CC/C=C/C(=C)c1ccc(OC)cc1

Positions:
C1 -1.217 -5.634 -0.477
C2 -0.692 -4.786 0.200
C3 -0.066 -3.748 1.014
C4 -0.169 -2.358 0.449
C5 -0.772 -2.040 -0.700
C6 -0.904 -0.685 -1.242
C7 -1.701 -0.470 -2.304
C8 -0.176 0.442 -0.613
C9 -0.851 1.590 -0.216
C10 -0.180 2.678 0.342
C11 1.199 2.620 0.505
O12 1.955 3.619 1.034
C13 1.273 4.786 1.447
C14 1.894 1.474 0.115
C15 1.213 0.401 -0.430
H16 -1.679 -6.385 -1.067
H17 -0.605 -3.765 2.209
H18 0.987 -4.000 1.160
H19 0.285 -1.582 1.053
H20 -1.233 -2.830 -1.283
H21 -1.806 0.517 -2.733
H22 -2.250 -1.283 -2.758
H23 -1.926 1.636 -0.333
H24 -0.743 3.548 0.645
H25 0.552 4.563 2.236
H26 2.033 5.458 1.830
H27 0.758 5.258 0.609
H28 2.967 1.449 0.242
H29 1.764 -0.478 -0.738

Forces:
C1 0.008 0.009 0.001
C2 -0.036 0.089 0.225
C3 -1.404 -0.010 2.805
C4 -0.050 -0.063 0.223
C5 -0.034 -0.041 -0.027
C6 0.005 -0.005 -0.035
C7 0.024 -0.002 0.025
C8 0.029 -0.026 0.005
C9 -0.021 0.013 0.007
C10 -0.014 0.027 0.012
C11 -0.018 0.001 0.012
O12 0.020 -0.008 0.008
C13 -0.028 0.002 -0.006
C14 0.008 -0.021 -0.019
C15 0.002 0.017 -0.006
H16 0.009 -0.004 -0.005
H17 1.577 0.026 -3.442
H18 -0.095 -0.002 0.216
H19 0.011 -0.006 -0.002
H20 -0.010 0.009 0.005
H21 -0.007 -0.004 0.001
H22 -0.003 -0.001 0.002
H23 0.003 0.000 -0.002
H24 0.010 -0.012 -0.009
H25 0.010 0.003 -0.010
H26 0.008 0.002 0.004
H27 0.003 0.004 0.006
H28 -0.002 0.002 0.003
H29 -0.004 0.001 0.003

CO/C=C/[C@H](O)C1CCC1

Positions:
C1 -3.375 1.671 -0.737
O2 -2.348 1.803 -1.700
C3 -1.305 0.956 -1.561
C4 -1.130 0.016 -0.627
C5 0.097 -0.838 -0.607
O6 -0.229 -2.220 -0.769
C7 0.847 -0.730 0.697
C8 2.219 -1.431 0.811
C9 2.725 -0.208 1.607
C10 1.550 0.605 1.018
H11 -4.121 2.421 -0.980
H12 -2.871 1.901 0.569
H13 -3.822 0.677 -0.778
H14 -0.568 1.130 -2.333
H15 -1.862 -0.170 0.147
H16 0.768 -0.520 -1.416
H17 -0.811 -2.293 -1.528
H18 0.191 -1.035 1.515
H19 2.695 -1.495 -0.168
H20 2.250 -2.407 1.285
H21 3.734 0.145 1.414
H22 2.601 -0.357 2.679
H23 1.035 1.313 1.664
H24 1.843 1.116 0.100

Forces:
C1 1.525 0.694 2.944
O2 -0.344 0.028 0.533
C3 0.106 -0.116 -0.006
C4 -0.027 -0.012 0.028
C5 0.009 0.007 -0.032
O6 0.000 0.009 0.011
C7 0.005 -0.001 0.012
C8 -0.017 0.014 -0.006
C9 -0.015 -0.010 0.030
C10 0.011 0.010 0.000
H11 0.134 0.085 0.239
H12 -1.582 -0.722 -3.979
H13 0.171 0.003 0.296
H14 -0.004 0.004 -0.007
H15 0.005 0.017 -0.019
H16 0.007 -0.004 -0.005
H17 -0.002 0.000 -0.013
H18 0.002 0.003 -0.004
H19 0.008 -0.001 -0.006
H20 0.006 -0.008 0.002
H21 0.006 0.006 -0.004
H22 0.003 0.001 -0.010
H23 -0.001 -0.006 -0.004
H24 -0.004 -0.001 -0.001